Reaction enthalpies from bond strengths, calculated (isolated molecules, 298.15 K, bond dissociation enthalpies in kJ/mol, ±2 kJ/mol)

CC(=O)NCNCC=O + O (water) → O=CCNO + CNC(C)=O (N-methylacetamide); broken N-C in CC(=O)NCNCC=O 340.6, O-H in O (water) 496.4; formed N-O in O=CCNO 259.9, C-H in CNC(C)=O (N-methylacetamide) 391.9; ΔH 837.0 - 651.8 = 185.2 kJ/mol

CC(=O)NCNCCN + O (water) → NCCNCO + CC(N)=O (acetamide); broken C-N in CC(=O)NCNCCN 379.5, O-H in O (water) 496.4; formed C-O in NCCNCO 390.2, N-H in CC(N)=O (acetamide) 466.9; ΔH 875.9 - 857.1 = 18.8 kJ/mol

CC(=O)NCNCCO + Br (hydrogen bromide) → CC(=O)NCBr + NCCO (ethanolamine); broken C-N in CC(=O)NCNCCO 331.5, Br-H in Br (hydrogen bromide) 364.7; formed C-Br in CC(=O)NCBr 269.9, N-H in NCCO (ethanolamine) 419.7; ΔH 696.2 - 689.6 = 6.6 kJ/mol

CC(=O)OCNCC#N + C (methane) → CCC#N + CC(=O)OCN; broken C-N in CC(=O)OCNCC#N 327.8, C-H in C (methane) 438.0; formed C-C in CCC#N 350.1, N-H in CC(=O)OCN 432.5; ΔH 765.8 - 782.6 = -16.8 kJ/mol

CC(=O)OCNCC(=O)O + OO (hydrogen peroxide) → O=C(O)CO + CC(=O)OCNO; broken C-N in CC(=O)OCNCC(=O)O 342.2, O-O in OO (hydrogen peroxide) 209.5; formed C-O in O=C(O)CO 379.1, N-O in CC(=O)OCNO 273.5; ΔH 551.7 - 652.6 = -100.9 kJ/mol